**Geometry of CCOCN(C)[C@@H]1CC[C@@H]2CC[C@H]3NCN(C)[C@@H]3C[C@@]2(C(F)F)N1, C17H32F2N4O, calculated (isolated molecules, Å, at the energy minimum)**

Rotational constants (GHz): 0.381, 0.132, 0.128

56
CCOCN(C)[C@@H]1CC[C@@H]2CC[C@H]3NCN(C)[C@@H]3C[C@@]2(C(F)F)N1 C17H32F2N4O
H 2.5326 -1.5730 -0.9218
H -3.1775 -4.2725 -0.8985
H 0.5937 5.6533 -3.3598
H 2.5918 3.7446 0.2452
O 1.8292 4.2398 -1.5228
C 1.1210 -2.6140 1.6294
H 0.0733 -0.7778 1.8452
C 0.9245 -1.1385 1.2576
H 1.9088 2.9020 -3.0868
H 0.0854 -4.4497 2.0506
H 2.9597 -0.4505 1.0038
H 1.2911 1.4878 2.6196
C 1.7235 1.2042 1.6583
H 0.0770 4.7551 0.3559
H 2.2165 5.2408 -3.9201
C -0.9087 -1.1200 -0.5793
H -0.9807 -1.5465 -1.5804
H -4.2251 -1.5210 1.3808
H 0.2817 3.3194 -2.5294
H 2.6079 1.8235 1.5063
H 0.4860 0.8438 -1.3664
C 1.2208 4.8449 -3.7308
H -1.4071 -0.1483 -0.6272
N 0.7036 2.8142 -0.0194
C -4.0727 -1.4039 0.2958
H 0.8036 4.4862 -4.6707
C 0.7012 1.4729 0.5397
H 2.5157 2.3890 -0.9197
C 1.2783 3.7226 -2.7240
C -0.1673 -3.4119 1.8283
C -3.3145 -3.7134 0.0274
N -2.3435 -4.1930 0.9991
H -3.8000 -0.3662 0.1054
F 1.1410 -2.9611 -1.2638
F 1.3296 -1.1600 -2.4499
H -0.3132 1.3389 0.9457
C 1.4789 -1.6437 -1.1857
N 0.9717 0.5330 -0.5337
H 1.6583 -2.6343 2.5798
C -1.7228 -2.0049 0.3588
H -0.9027 3.5018 1.1255
H -4.3343 -3.8649 0.3798
C 2.1166 -0.2764 1.6742
N -3.0443 -2.2828 -0.2279
H -0.6834 -3.0169 2.7119
H -2.6540 -3.9249 1.9288
C 0.1139 3.7980 0.8707
H -5.0176 -1.5948 -0.2097
H 2.4430 -0.5667 2.6733
H 0.6848 3.9302 1.8007
C 0.5788 -0.8562 -0.2323
H -1.8631 -1.4870 1.3212
H -0.7079 -3.8217 -0.2200
H 1.7671 -3.1158 0.9106
C -1.1547 -3.3948 0.6793
C 1.9851 3.2609 -0.5290